**Enthalpies of isomers of C7H14N2O, calculated (isolated molecules, 298.15 K, ±0.009 eV)**

| isomer | ΔH relative to the lowest isomer listed (eV) |
| --- | --- |
| C[C@@H]1OCN[C@@H]2CCN[C@@H]12 | 0.190 |
| C[C@@H]1OCN[C@H]2CCN[C@@H]21 | 0.345 |
| C[C@@H]1OCN[C@H]2CCN[C@H]21 | 0.000 |
| C[C@@H]1OCN[C@@H]2CCN[C@H]12 | 0.024 |